Conformers, calculated (gas phase, atoms numbered as in the SMILES, hydrogens last, ±0.4 kJ/mol):

**COC[C@H]1O[C@H]1Cc1ccccc1**

| conformer | shape | relative energy (kJ/mol) |
| --- | --- | --- |
| 1 | C1-O2-C3-C4 -173°; O2-C3-C4-O5 -165°; O5-C6-C7-C8 172°; C6-C7-C8-C9 113° | 0.00 |
| 2 | C1-O2-C3-C4 -69°; O2-C3-C4-O5 90°; O5-C6-C7-C8 164°; C6-C7-C8-C9 80° | 2.41 |
| 3 | C1-O2-C3-C4 -68°; O2-C3-C4-O5 88°; O5-C6-C7-C8 166°; C6-C7-C8-C9 86° | 2.48 |
| 4 | C1-O2-C3-C4 -70°; O2-C3-C4-O5 90°; O5-C6-C7-C8 160°; C6-C7-C8-C9 -104° | 2.63 |
| 5 | C1-O2-C3-C4 -174°; O2-C3-C4-O5 -157°; O5-C6-C7-C8 -81°; C6-C7-C8-C9 68° | 3.51 |

**COC[C@H]1CCC=C1N(C)C**

| conformer | shape | relative energy (kJ/mol) |
| --- | --- | --- |
| 1 | C1-O2-C3-C4 -178°; O2-C3-C4-C5 71°; C7-C8-N9-C10 -143° | 0.00 |
| 2 | C1-O2-C3-C4 -179°; O2-C3-C4-C5 63°; C7-C8-N9-C10 -130° | 3.17 |
| 3 | C1-O2-C3-C4 -178°; O2-C3-C4-C5 -52°; C7-C8-N9-C10 -138° | 3.74 |
| 4 | C1-O2-C3-C4 -99°; O2-C3-C4-C5 -52°; C7-C8-N9-C10 -141° | 6.49 |
| 5 | C1-O2-C3-C4 -83°; O2-C3-C4-C5 -48°; C7-C8-N9-C10 -130° | 9.86 |

**CS(=O)(=O)C#COB(O)c1snnc1F**

| conformer | shape | relative energy (kJ/mol) |
| --- | --- | --- |
| 1 | C6-O7-B8-O9 180°; O7-B8-O9-H19 -180°; O7-B8-C10-S11 0° | 0.00 |
| 2 | C6-O7-B8-O9 1°; O7-B8-O9-H19 0°; O7-B8-C10-S11 -179° | 2.33 |
| 3 | C6-O7-B8-O9 0°; O7-B8-O9-H19 -180°; O7-B8-C10-S11 0° | 3.89 |
| 4 | C6-O7-B8-O9 -180°; O7-B8-O9-H19 0°; O7-B8-C10-S11 3° | 6.51 |

**C[C@H]1CCN(C(C)(C)C)C(=O)C1**

| conformer | shape | relative energy (kJ/mol) |
| --- | --- | --- |
| 1 | C4-N5-C6-C7 -96° | 0.00 |
| 2 | C4-N5-C6-C7 102° | 8.07 |
| 3 | C4-N5-C6-C7 -113° | 8.36 |

**CO/C(C)=N\CCCO**

| conformer | shape | relative energy (kJ/mol) |
| --- | --- | --- |
| 1 | C1-O2-C3-C4 1°; C3-N5-C6-C7 175°; N5-C6-C7-C8 56°; C6-C7-C8-O9 -73°; C7-C8-O9-H22 43°; hydrogen bond O9-H···N5 1.97 Å | 0.00 |
| 2 | C1-O2-C3-C4 -1°; C3-N5-C6-C7 -112°; N5-C6-C7-C8 -61°; C6-C7-C8-O9 68°; C7-C8-O9-H22 -45°; hydrogen bond O9-H···N5 1.97 Å | 3.10 |
| 3 | C1-O2-C3-C4 2°; C3-N5-C6-C7 -94°; N5-C6-C7-C8 -62°; C6-C7-C8-O9 67°; C7-C8-O9-H22 -47°; hydrogen bond O9-H···N5 2.00 Å | 3.27 |
| 4 | C1-O2-C3-C4 5°; C3-N5-C6-C7 -101°; N5-C6-C7-C8 64°; C6-C7-C8-O9 60°; C7-C8-O9-H22 -70° | 3.74 |

**CSc1cncc(N)c1**

| conformer | shape | relative energy (kJ/mol) |
| --- | --- | --- |
| 1 | C1-S2-C3-C4 -4°; C6-C7-N8-H15 26° | 0.00 |
| 2 | C1-S2-C3-C4 119°; C6-C7-N8-H15 25° | 3.83 |